# Proton affinities, computed (isolated molecules, 298.15 K, ±0.5 kcal/mol)

## COC1(C(=O)Oc2cccc(OC(F)(F)F)c2)CC2NCCC2N1

ion formed: atom, proton affinity (kcal/mol)
COC1(C(=O)Oc2cccc(OC(F)(F)F)c2)CC2[NH2+]CCC2N1: N, 235.2
COC1(C(=O)Oc2cccc(OC(F)(F)F)c2)CC2NCCC2[NH2+]1: N, 227.5
COC1(C(=O)Oc2cccc([OH+]C(F)(F)F)c2)CC2NCCC2N1: O, 166.6

## COC1(C(C)C)CCC1

C[OH+]C1(C(C)C)CCC1: O, 202.4

## COC1(C(F)(F)F)CO1

C[OH+]C1(C(F)(F)F)CO1: O, 175.4

## COC1(C(F)=NO)CC(C(C)=O)c2nscc21

COC1(C(F)=NO)CC(C(C)=O)c2[nH+]scc21: N, 216.8
COC1(C(F)=NO)CC(C(C)=[OH+])c2nscc21: O, 213.8
COC1(C(F)=[NH+]O)CC(C(C)=O)c2nscc21: N, 212.8

## COC1(C(F)F)CC(C#N)CN1

COC1(C(F)F)CC(C#N)C[NH2+]1: N, 210.5
COC1(C(F)F)CC(C#[NH+])CN1: N, 193.6

## COC1(C(F)F)Nc2n[nH]cc2C1N

COC1(C(F)F)Nc2n[nH]cc2C1[NH3+]: N, 222.8
COC1(C(F)F)Nc2[nH+][nH]cc2C1N: N, 221.2
COC1(C(F)F)[NH2+]c2n[nH]cc2C1N: N, 215.0

## COC1(C(N)=O)CCC1

COC1(C(N)=[OH+])CCC1: O, 212.8

## COC1(C)CCC(CBr)C1(C)O

C[OH+]C1(C)CCC(CBr)C1(C)O: O, 208.9
COC1(C)CCC(CBr)C1(C)[OH2+]: O, 204.7

## COC1(C)CCCC1

C[OH+]C1(C)CCCC1: O, 202.3